## Geometry, computed (isolated molecules, Å, at the energy minimum)

### O/C=C\[C@H]1C[C@@H]1B(O)O, C5H9BO3

Rotational constants (GHz): 4.488, 0.726, 0.685

18
O/C=C\[C@H]1C[C@@H]1B(O)O C5H9BO3
H -0.2424 -2.7849 2.4653
C 0.3455 1.7927 -0.2243
C -0.3584 2.6445 -0.9745
O 1.7517 -2.6980 1.1763
H 0.0467 3.5800 -1.3293
H -1.9372 1.6115 -1.0487
H -0.7728 -0.2251 -1.7514
C -0.1913 0.4972 0.2631
H 2.4558 -2.5165 0.5547
B 0.6597 -1.8911 1.0035
H -0.6380 0.4981 1.2503
C 0.5667 -0.7784 -0.0720
C -0.7837 -0.4850 -0.7027
O -0.4046 -2.0804 1.8351
O -1.6398 2.4634 -1.3854
H 1.4075 -0.6198 -0.7366
H 1.3511 2.0802 0.0496
H -1.6166 -1.0883 -0.3730

### O/C=C/[C@H]1C[C@@H]1CCl, C6H9ClO

Rotational constants (GHz): 3.861, 0.684, 0.604

17
O/C=C/[C@H]1C[C@@H]1CCl C6H9ClO
C 0.1965 -0.6299 -0.9804
H -0.8462 -0.0057 -2.7410
H 0.8471 1.4007 -1.6198
C -0.3990 0.4095 -0.0708
H 1.2445 1.3858 1.9150
H 0.6544 -1.4790 -0.4916
H -0.2359 -0.0454 3.8336
C 0.8837 0.6991 -0.7992
H -1.2798 0.8927 -0.4788
Cl -1.8872 -1.9964 -2.0608
H 1.8045 0.7055 -0.2365
O 0.4810 0.5446 3.5865
H 0.1903 -1.4234 -2.9818
C 0.4512 0.7276 2.2380
C -0.4692 -0.9168 -2.2831
H -1.2114 -0.4550 1.7786
C -0.4246 0.1860 1.3920

### O/C=C\[C@H]1C[C@@H]1CCl, C6H9ClO

Rotational constants (GHz): 2.184, 1.336, 0.879

17
O/C=C\[C@H]1C[C@@H]1CCl C6H9ClO
C 0.3136 1.4275 0.9078
Cl 0.0970 -2.6197 1.1301
H 1.2696 -0.8168 2.0752
C 0.0398 0.7767 -1.5789
H -1.3407 -0.0131 0.6504
C -0.2861 0.0493 0.8835
H 1.6079 0.0649 -0.2207
H -0.3556 -1.0000 2.7657
H 1.1017 1.6224 1.6207
C 0.6151 0.5028 -0.2395
H -1.0547 0.0979 -3.2587
C -0.6400 -0.1302 -2.2879
H 0.1824 1.7518 -2.0230
H -0.5120 -1.5944 -1.0622
H -0.3502 2.2570 0.7157
O -0.9066 -1.4054 -1.9231
C 0.2188 -0.9708 1.8449

### O/C=C/[C@H]1C[C@@H]1c1ccc(F)cc1, C11H11FO

Rotational constants (GHz): 2.172, 0.324, 0.295

24
O/C=C/[C@H]1C[C@@H]1c1ccc(F)cc1 C11H11FO
C -0.7375 2.2477 -2.4788
H -0.4893 1.3951 1.2818
H 1.7112 -0.1791 0.8581
H -1.0816 -1.8143 2.1413
C 1.1523 -1.4932 -0.7984
H 1.8968 -2.5537 2.0304
H -0.2645 0.1846 -2.8087
C -0.9464 3.2133 -1.5119
O -0.3071 -3.2013 3.3909
C -0.1483 -2.3039 2.3792
H 1.0561 -2.5511 -0.9918
C -0.0597 -0.7677 -0.2802
F -1.2331 4.4686 -1.8990
C 1.0943 -1.0435 0.6417
C -0.4367 0.9536 -2.0676
H -0.8067 2.5117 -3.5235
H 0.5429 -3.6065 3.5810
C -0.5639 1.6338 0.2290
C 0.9882 -2.0351 1.7370
H -0.9343 -1.3889 -0.1330
H -1.0303 3.7203 0.5610
C -0.8650 2.9340 -0.1602
C -0.3477 0.6288 -0.7144
H 1.8103 -0.9533 -1.4637